# Isomers, calculated (isolated molecules, 298.15 K)

## C9H13F3O (±1 kJ/mol)

isomer                              enthalpy above the lowest of these (kJ/mol)
CC(=O)C[C@@H]1CC[C@H](C(F)(F)F)C1   0
CC(=O)C[C@@H]1CC[C@@H](C(F)(F)F)C1  1

## C12H25N3O3S (±1.2 kJ/mol)

isomer                                             enthalpy above the lowest of these (kJ/mol)
CN[C@@H]1O[C@H](N(N)C(C)(C)C)C[C@H](C(=O)COC)S1    0
CN[C@@H]1O[C@@H](N(N)C(C)(C)C)C[C@@H](C(=O)COC)S1  3
CN[C@@H]1O[C@H](N(N)C(C)(C)C)C[C@@H](C(=O)COC)S1   6
CN[C@@H]1O[C@@H](N(N)C(C)(C)C)C[C@H](C(=O)COC)S1   23

## C9H13NO (±0.9 kJ/mol)

isomer                 enthalpy above the lowest of these (kJ/mol)
C=C/C=C(\CC=C)C(=O)CN  0
C=C/C=C(/CC=C)C(=O)CN  10

## C8H10N2OS (±2 kJ/mol)

isomer                 enthalpy above the lowest of these (kJ/mol)
CSc1ccnc(NC(C)=O)c1    0
CSc1cc(NC(C)=O)ccn1    17
CC(=O)Nc1csc(C2CC2)n1  80

## C7H10O (±1.5 kJ/mol)

isomer                 enthalpy above the lowest of these (kJ/mol)
CC(=O)[C@@H]1C=C(C)C1  0
CC(=O)C[C@@H]1C=CC1    17
C=CC1=C[C@@H](CO)C1    68
C=CCC1=C[C@@H](O)C1    80
C=C[C@@H]1C=C(CO)C1    91
C=C[C@@H]1C=C(OC)C1    101
O[C@@H]1C=C(C2CC2)C1   103
C=CC1=C[C@@H](OC)C1    106
C=CC[C@@H]1C=C1CO      192
C=CCC1=C[C@@H]1OC      209
OCC1=C[C@@H]1C1CC1     216
C=C[C@@H]1C=C1COC      225

## C16H21N7O (±1.4 kJ/mol)

isomer                                              enthalpy above the lowest of these (kJ/mol)
CN(c1ccc2c(c1)CCCC2)[C@@]1(NC(=O)n2ncnn2)C[C@@H]1N  0
CN(c1ccc2c(c1)CCCC2)[C@@]1(NC(=O)n2ncnn2)C[C@H]1N   4

## C17H18N2O (±1.3 kJ/mol)

isomer                                          enthalpy above the lowest of these (kJ/mol)
O=C(N[C@@H]1C[C@@H]2NCC[C@@H]21)c1cccc2ccccc12  0
O=C(N[C@@H]1C[C@H]2NCC[C@H]21)c1cccc2ccccc12    4

## C13H24N2O2 (±3 kJ/mol)

isomer                                                enthalpy above the lowest of these (kJ/mol)
CO[C@@H]1CCC[C@@H]1NC(=O)[C@H]1CCCCNC1                0
CN[C@@H]1CC[C@@H]1CN(C(=O)OC)C1CCCC1                  53
CC[C@@H]1C[C@@]2([C@@H](C)CN)[C@@H]1CC[C@]2(O)/C=N/O  190